Conformers of CN(C)[C@@H]1SC[C@@H]2CC[C@@H]2[C@@]1(C)C=O, computed (gas phase, atoms numbered as in the SMILES, hydrogens last, ±0.1 kcal/mol)

conformer  shape                                    energy above the lowest (kcal/mol)
1          C1-N2-C4-S5 -69°; C10-C11-C13-O14 -7°    0.00
2          C1-N2-C4-S5 -88°; C10-C11-C13-O14 32°    0.09
3          C1-N2-C4-S5 175°; C10-C11-C13-O14 -27°   0.96
4          C1-N2-C4-S5 -140°; C10-C11-C13-O14 -26°  1.40
5          C1-N2-C4-S5 -80°; C10-C11-C13-O14 3°     1.43